Computed positions (Å), relaxed molecules. Atoms in no particular order

atom x y z
C1 -0.97 -2.12 -2.42
C2 0.25 -0.26 -0.15
C3 0.61 0.11 2.37
H4 -2.18 0.01 -3.50
C5 -1.40 -2.01 -3.90
H6 1.38 3.10 3.97
H7 -1.84 -2.11 -1.75
O8 -0.05 1.51 -1.78
H9 1.13 1.22 5.63
H10 2.22 0.18 4.61
O11 -0.51 1.69 0.99
H12 -0.32 -2.94 -2.13
H13 0.70 -0.76 -2.82
C14 1.49 0.98 4.64
C15 0.06 0.63 1.06
H16 -0.46 1.45 3.72
H17 1.32 -0.29 -0.38
H18 -2.38 -2.40 -4.17
C19 -0.36 -0.71 -2.54
C20 -0.51 0.23 -1.37
H21 -0.80 0.06 -4.62
H22 -1.58 0.29 -1.12
H23 1.65 -0.20 2.20
H24 -0.65 -2.44 -4.56
H25 -0.24 2.10 -1.05
C26 -1.24 -0.48 -3.78
H27 2.46 2.05 2.96
H28 -0.05 -1.28 0.11
C29 1.64 2.10 3.65
H30 0.07 -0.81 2.61
C31 0.54 1.10 3.49

Bonds of each atom but hydrogen, with their lengths:
C1: C5 1.55, H7 1.10, H12 1.09, C19 1.54
C2: C15 1.51, H17 1.09, C20 1.52, H28 1.09
C3: C15 1.51, H23 1.10, H30 1.09, C31 1.50
C5: C1 1.55, H18 1.09, H24 1.09, C26 1.54
O8: C20 1.42, H25 0.96
O11: C15 1.21
C14: H9 1.08, H10 1.08, C29 1.50, C31 1.50
C15: C2 1.51, C3 1.51, O11 1.21
C19: C1 1.54, H13 1.10, C20 1.51, C26 1.54
C20: C2 1.52, O8 1.42, C19 1.51, H22 1.10
C26: H4 1.10, C5 1.54, C19 1.54, H21 1.09
C29: H6 1.08, C14 1.50, H27 1.07, C31 1.50
C31: C3 1.50, C14 1.50, H16 1.08, C29 1.50

Double bond: O11=C15

SMILES: O=C(CC1CC1)C[C@@H](O)C1CCC1

Atoms in the order of the SMILES: O11, C15, C3, C31, C14, C29, C2, C20, O8, C19, C26, C5, C1

---

atom x y z
C1 -0.01 0.20 -2.61
H2 1.18 -1.52 -0.34
H3 1.91 0.54 -1.86
H4 0.22 0.71 -3.54
C5 -1.46 -1.31 -1.26
C6 0.93 0.12 -1.67
H7 -0.97 -2.26 -1.51
B8 -1.54 0.53 0.60
H9 1.86 -0.05 3.93
C10 -1.38 -0.38 -2.46
C11 -0.78 -0.73 -0.01
H12 -0.83 -1.48 0.78
C13 1.48 0.29 0.71
H14 1.92 1.47 3.00
O15 -1.20 1.03 1.83
C16 2.09 0.39 2.97
H17 2.56 0.24 0.49
H18 3.14 0.20 2.73
C19 0.72 -0.53 -0.32
H20 -1.65 -0.92 -3.37
O21 -2.60 1.08 -0.04
H22 -2.11 0.43 -2.35
H23 1.18 1.34 0.67
H24 -2.51 -1.54 -1.04
H25 -0.44 0.55 2.19
O26 1.25 -0.23 2.01
H27 -2.99 1.79 0.48

Bonds of each atom but hydrogen, with their lengths:
C1: H4 1.09, C6 1.33, C10 1.50
C5: H7 1.10, C10 1.52, C11 1.54, H24 1.10
C6: C1 1.33, H3 1.08, C19 1.51
B8: C11 1.59, O15 1.37, O21 1.35
C10: C1 1.50, C5 1.52, H20 1.09, H22 1.10
C11: C5 1.54, B8 1.59, H12 1.09, C19 1.54
C13: H17 1.10, C19 1.52, H23 1.09, O26 1.42
O15: B8 1.37, H25 0.97
C16: H9 1.08, H14 1.09, H18 1.09, O26 1.42
C19: H2 1.09, C6 1.51, C11 1.54, C13 1.52
O21: B8 1.35, H27 0.96
O26: C13 1.42, C16 1.42

Double bond: C1=C6

SMILES: COC[C@@H]1C=CCC[C@@H]1B(O)O

Atoms in the order of the SMILES: C16, O26, C13, C19, C6, C1, C10, C5, C11, B8, O15, O21

---

atom x y z
H1 -0.55 -1.60 2.84
H2 -0.96 0.03 3.39
C3 -0.09 -0.04 1.44
O4 0.87 -0.90 0.78
C5 -0.22 -0.56 2.85
H6 -3.75 3.35 2.63
H7 1.94 -2.35 -0.96
H8 -4.97 2.69 1.54
C9 -4.22 2.43 2.28
C10 2.65 -0.36 -4.35
H11 2.89 0.68 -4.17
C12 -1.39 -0.10 0.65
H13 -4.72 1.97 3.13
O14 1.34 0.74 -0.71
H15 0.73 -0.50 3.37
O16 2.97 -0.95 -2.10
C17 1.49 -0.37 -0.29
H18 0.30 0.98 1.43
H19 3.57 -0.88 -4.61
H20 3.30 -1.50 -0.19
C21 -3.22 1.53 1.70
C22 2.45 -1.39 -0.86
H23 -1.19 0.19 -0.38
C24 -2.41 0.79 1.22
O25 0.94 -1.36 -2.97
H26 1.93 -0.44 -5.16
C27 2.06 -0.95 -3.11
H28 -1.75 -1.13 0.64

Bonds of each atom but hydrogen, with their lengths:
C3: O4 1.45, C5 1.51, C12 1.52, H18 1.09
O4: C3 1.45, C17 1.35
C5: H1 1.09, H2 1.09, C3 1.51, H15 1.08
C9: H6 1.09, H8 1.09, H13 1.09, C21 1.47
C10: H11 1.08, H19 1.09, H26 1.09, C27 1.49
C12: C3 1.52, H23 1.09, C24 1.47, H28 1.09
O14: C17 1.20
O16: C22 1.41, C27 1.36
C17: O4 1.35, O14 1.20, C22 1.51
C21: C9 1.47, C24 1.20
C22: H7 1.09, O16 1.41, C17 1.51, H20 1.09
C24: C12 1.47, C21 1.20
O25: C27 1.20
C27: C10 1.49, O16 1.36, O25 1.20

Double bonds: O14=C17, O25=C27
Triple bond: C21#C24

SMILES: CC#CC[C@@H](C)OC(=O)COC(C)=O

Atoms in the order of the SMILES: C9, C21, C24, C12, C3, C5, O4, C17, O14, C22, O16, C27, C10, O25

---

atom x y z
O1 -1.50 -1.41 1.91
C2 0.48 -0.09 0.75
H3 -0.75 -1.99 -1.07
H4 -1.46 1.36 2.27
H5 1.28 0.58 1.04
H6 -0.52 1.69 -0.10
H7 -1.56 0.29 0.18
C8 -0.76 0.89 2.96
H9 0.12 1.51 3.12
H10 0.64 -1.82 -2.16
C11 -0.35 0.04 -1.55
C12 0.13 -1.39 -1.30
H13 2.05 -1.11 -0.33
C14 -0.57 0.60 -0.14
F15 0.19 2.12 -2.53
F16 0.89 0.34 -3.53
H17 -1.25 0.68 3.91
H18 0.98 -2.22 0.53
H19 -1.27 0.07 -2.14
S20 -0.25 -0.70 2.29
C21 1.02 -1.29 -0.05
C22 0.64 0.87 -2.33
F23 1.83 0.99 -1.70

Bonds of each atom but hydrogen, with their lengths:
O1: S20 1.49
C2: H5 1.08, C14 1.54, S20 1.81, C21 1.54
C8: H4 1.09, H9 1.09, H17 1.09, S20 1.80
C11: C12 1.53, C14 1.53, H19 1.09, C22 1.51
C12: H3 1.09, H10 1.09, C11 1.53, C21 1.54
C14: C2 1.54, H6 1.09, H7 1.09, C11 1.53
F15: C22 1.34
F16: C22 1.34
S20: O1 1.49, C2 1.81, C8 1.80
C21: C2 1.54, C12 1.54, H13 1.08, H18 1.10
C22: C11 1.51, F15 1.34, F16 1.34, F23 1.35
F23: C22 1.35

Double bond: O1=S20

SMILES: C[S@@](=O)[C@H]1CC[C@H](C(F)(F)F)C1

Atoms in the order of the SMILES: C8, S20, O1, C2, C21, C12, C11, C22, F15, F16, F23, C14